**Conformers (computed, isolated molecules, atoms numbered as in the SMILES, hydrogens last, ±0.4 kJ/mol)**

CCC[C@H](O)[C@@H](O)C(N)=O:

conformer	shape	relative energy (kJ/mol)
1	C1-C2-C3-C4 179°; C2-C3-C4-O5 -66°; C3-C4-O5-H19 160°; C3-C4-C6-O7 59°; C4-C6-O7-H21 40°	0.00
2	C1-C2-C3-C4 173°; C2-C3-C4-O5 178°; C3-C4-O5-H19 162°; C3-C4-C6-O7 56°; C4-C6-O7-H21 41°	0.65
3	C1-C2-C3-C4 58°; C2-C3-C4-O5 -178°; C3-C4-O5-H19 51°; C3-C4-C6-O7 -76°; C4-C6-O7-H21 128°; hydrogen bond O7-H···O10 1.95 Å; hydrogen bond N9-H···O5 2.13 Å	4.52
4	C1-C2-C3-C4 69°; C2-C3-C4-O5 -78°; C3-C4-O5-H19 161°; C3-C4-C6-O7 -71°; C4-C6-O7-H21 129°; hydrogen bond O7-H···O10 1.95 Å; hydrogen bond N9-H···O5 2.09 Å	4.88
5	C1-C2-C3-C4 172°; C2-C3-C4-O5 -178°; C3-C4-O5-H19 160°; C3-C4-C6-O7 -77°; C4-C6-O7-H21 127°; hydrogen bond O7-H···O10 1.96 Å; hydrogen bond N9-H···O5 2.13 Å	4.92

CN(C)/C=C\C=C\[SiH3]:

conformer	shape	relative energy (kJ/mol)
1	C1-N2-C4-C5 4°; C4-C5-C6-C7 179°	0.00
2	C1-N2-C4-C5 -177°; C4-C5-C6-C7 -33°	14.00

CC(C)(C)[C@H]1CC[C@@H](CO)C1:

conformer	shape	relative energy (kJ/mol)
1	C1-C2-C5-C6 176°; C7-C8-C9-O10 -177°; C8-C9-O10-H29 -61°	0.00
2	C1-C2-C5-C6 175°; C7-C8-C9-O10 -179°; C8-C9-O10-H29 179°	0.44
3	C1-C2-C5-C6 57°; C7-C8-C9-O10 -63°; C8-C9-O10-H29 179°	1.09